## Tautomeric equilibria (computed, gas phase, 298.15 K, ±0.6 kcal/mol)

| tautomer A | tautomer B | ΔH (A to B) (kcal/mol) | ΔG (A to B) (kcal/mol) | B at equilibrium (%) |
| --- | --- | --- | --- | --- |
| CC(=NO)c1ccncc1 | CC(N=O)=C1C=CNC=C1 | 24.1 | 24.2 | <1 |
| CC(=NO)c1ccncc1 | CC(N=O)c1ccncc1 | 18.9 | 18.8 | <1 |
| O=C(OCC1CC1)C(O)c1ccccc1 | O=C(c1ccccc1)C(O)OCC1CC1 | 12.4 | 12.2 | <1 |
| O=C(OCC1CC1)C(O)c1ccccc1 | OC(OCC1CC1)=C(O)c1ccccc1 | 24.4 | 24.0 | <1 |